# Computed isomers (isolated molecules, 298.15 K, machine-learned potential, ±0.3 kcal/mol)

## C7H8O3S

isomer,enthalpy above the lowest of these (kcal/mol)
C#C[C@H]1COC(=O)[C@@H]1[S@](C)=O,0.0
C#C[C@H]1COC(=O)[C@@H]1[S@@](C)=O,0.3
C#C[C@H]1COC(=O)[C@H]1[S@@](C)=O,0.6
C#C[C@H]1COC(=O)[C@H]1[S@](C)=O,2.0

## C4H8O3S2

isomer,enthalpy above the lowest of these (kcal/mol)
O=C(O)CCSSCO,0.0
CC(=O)OCSSCO,10.3